**Proton affinities (calculated, gas phase, 298.15 K, machine-learned potential, ±2 kJ/mol)**

O=C(Br)C[SiH3]:

ion formed: atom | proton affinity (kJ/mol)
- [OH+]=C(Br)C[SiH3]: O | 771.3

C#CCCC(=O)C(C)=O:

- C#CCCC(=O)C(C)=[OH+]: O | 802.8
- C#CCCC(=[OH+])C(C)=O: O | 797.5

C=CCCC(=O)C(C)=O:

- C=CCCC(=O)C(C)=[OH+]: O | 806.3
- C=CCCC(=[OH+])C(C)=O: O | 806.2

CC(=O)C(=O)CBr:

- CC(=[OH+])C(=O)CBr: O | 779.7
- CC(=O)C(=[OH+])CBr: O | 777.4

CC(=O)C(=O)CC(C)C:

- CC(=O)C(=[OH+])CC(C)C: O | 809.7
- CC(=[OH+])C(=O)CC(C)C: O | 802.7

CC(=O)C(=O)CC(F)F:

- CC(=[OH+])C(=O)CC(F)F: O | 775.9
- CC(=O)C(=[OH+])CC(F)F: O | 766.2